# Proton affinities (calculated, isolated molecules, 298.15 K, machine-learned potential, ±0.5 kcal/mol)

## CSC1=NOCC1

| ion formed | atom | proton affinity (kcal/mol) |
| --- | --- | --- |
| CSC1=[NH+]OCC1 | N | 212.7 |
| CSC1=N[OH+]CC1 | O | 193.2 |
| C[SH+]C1=NOCC1 | S | 187.4 |

## Oc1nc(C2CC2)cs1

| ion formed | atom | proton affinity (kcal/mol) |
| --- | --- | --- |
| Oc1[nH+]c(C2CC2)cs1 | N | 219.3 |
| [OH2+]c1nc(C2CC2)cs1 | O | 169.0 |

## CSc1cc(N)[nH]n1

| ion formed | atom | proton affinity (kcal/mol) |
| --- | --- | --- |
| CSc1cc(N)[nH][nH+]1 | N | 226.2 |
| C[SH+]c1cc(N)[nH]n1 | S | 204.4 |
| CSc1cc([NH3+])[nH]n1 | N | 198.2 |

## CC(=S)N(C)C

| ion formed | atom | proton affinity (kcal/mol) |
| --- | --- | --- |
| CC(=[SH+])N(C)C | S | 220.6 |

## CC(CCO)CC1CC1

| ion formed | atom | proton affinity (kcal/mol) |
| --- | --- | --- |
| CC(CC[OH2+])CC1CC1 | O | 198.4 |

## C#CC1CNCCO1

| ion formed | atom | proton affinity (kcal/mol) |
| --- | --- | --- |
| C#CC1C[NH2+]CCO1 | N | 219.2 |
| C#CC1CNCC[OH+]1 | O | 195.2 |

## CC(F)OC(F)(F)F

| ion formed | atom | proton affinity (kcal/mol) |
| --- | --- | --- |
| CC(F)[OH+]C(F)(F)F | O | 159.0 |

## CB(C)CNC(C)=O

| ion formed | atom | proton affinity (kcal/mol) |
| --- | --- | --- |
| CB(C)CNC(C)=[OH+] | O | 218.5 |

## C1CC(C2CO2)N1

| ion formed | atom | proton affinity (kcal/mol) |
| --- | --- | --- |
| C1CC(C2CO2)[NH2+]1 | N | 227.6 |

## CC(=O)NC=CN(C)C

| ion formed | atom | proton affinity (kcal/mol) |
| --- | --- | --- |
| CC(=O)NC=C[NH+](C)C | N | 234.8 |
| CC(=[OH+])NC=CN(C)C | O | 222.4 |

## NCC(N)CC(N)=O

| ion formed | atom | proton affinity (kcal/mol) |
| --- | --- | --- |
| NC(=O)CC(N)C[NH3+] | N | 236.4 |
| NCC([NH3+])CC(N)=O | N | 236.3 |

## CSC[SiH2]CCO

| ion formed | atom | proton affinity (kcal/mol) |
| --- | --- | --- |
| C[SH+]C[SiH2]CCO | S | 212.3 |